Isomers, calculated (gas phase, 298.15 K, from a machine-learned potential, ±0.9 kJ/mol)

C6H8F4

isomer: enthalpy above the lowest of these (kJ/mol)
C[C@@]1(C(F)(F)F)CC[C@H]1F: 0
C[C@@]1(C(F)(F)F)CC[C@@H]1F: 10

C8H8F2O

C#CC/C=C/[C@@H](C=O)C(F)F: 0
C#CC/C=C\[C@@H](C=O)C(F)F: 8

C15H22N3OP

C#CNN[C@@]1(NC)Cc2c(CO)cccc2[C@@H]1P(C)C: 0
C#CNN[C@@]1(NC)Cc2c(CO)cccc2[C@H]1P(C)C: 12

C9H11NS3

c1snc2c1[C@@H]1SCCCC[C@@H]1S2: 0
c1snc2c1[C@@H]1SCCCC[C@H]1S2: 5